Computed heats of reaction (isolated molecules, 298.15 K, ±0.03 eV):

reaction,type,ΔH (eV)
CN(C)C=CS(C)(=O)=O + O (water) = CN(C)CC(O)S(C)(=O)=O,addition of water to the C=C bond,-0.141
OB(O)C1CCNCO1 + ClCl (chlorine) = OB(O)C1(Cl)CCNCO1 + Cl (hydrogen chloride),chlorination of a saturated carbon,-1.462
CSCC(C)C(C)=O + OO (hydrogen peroxide) = CC(=O)C(C)CS(C)=O + O (water),oxidation of the sulfur atom with hydrogen peroxide,-2.323
COC(=S)CSC + OO (hydrogen peroxide) = COC(=S)CS(C)=O + O (water),oxidation of the sulfur atom with hydrogen peroxide,-2.205
O=CC1CCCC1 (formylcyclopentane) + ClCl (chlorine) = O=CC1CCCC1Cl + Cl (hydrogen chloride),chlorination of a saturated carbon,-1.345
CC(C)C1CC(S)CO1 + C (methane) = CC (ethane) + CCC1CC(S)CO1,exchange of groups with methane,0.193
C=CC(CF)S(C)=O + O (water) = CC(O)C(CF)S(C)=O,addition of water to the C=C bond,-0.624
NCC(O)CC1CC1 + C (methane) = CCC1CC1 (ethylcyclopropane) + NCCO (ethanolamine),exchange of groups with methane,0.313
C#CCOC(=O)OCC + C (methane) = C#C (acetylene) + CCOC(=O)OCC,exchange of groups with methane,0.080
COCOC(=O)CCl + O (water) = COCO + O=C(O)CCl,hydrolysis of the C(=O)-O bond,0.062
C=CCOC(=O)CCl + C (methane) = C=CCOC=O + CCCl (chloroethane),exchange of groups with methane,0.177
NC(=O)CC=CCC=O + OO (hydrogen peroxide) = NC(=O)CC=CCC(=O)O + O (water),oxidation of the C(=O)-H group with hydrogen peroxide,-3.842